Calculated geometry (gas phase, Å, at the energy minimum)

28
C8H16BNO2
N 0.2918 -0.1507 1.9867
O 3.0354 0.6868 1.9438
H 2.4853 1.3101 -1.1070
O 3.0095 1.3105 -0.3058
H -1.2669 1.3311 2.3383
H -3.0480 -0.0846 -2.3849
H 0.3977 1.9782 2.3332
C 0.9695 -1.1614 -0.2559
H -2.3106 -1.6459 -2.7582
C -2.4871 -0.9198 -1.9642
H -0.2988 -2.4225 -1.4485
H -0.5603 -0.0011 -2.1324
C -0.4066 -1.6095 -0.7268
H 3.9017 1.0962 1.8843
C -1.4377 0.5896 -0.2608
H -3.1136 -1.3963 -1.2077
H -2.0312 1.4166 -0.6585
H -0.9780 -1.9972 0.1205
C -0.2694 1.2193 1.9131
H 0.9637 -0.2724 2.7356
C -1.1800 -0.4507 -1.3447
C -0.1645 1.1422 0.3796
C 0.9354 0.0656 0.6548
H 1.5798 -0.9356 -1.1385
H -2.0431 0.1072 0.5118
B 2.3759 0.7196 0.7530
H 0.1693 2.0453 -0.1332
H 1.4807 -1.9705 0.2724

Structure: C[C@@H]1CC[C@]2(B(O)O)NC[C@@H]2C1